## Geometry, calculated (isolated molecules, Å, at the energy minimum)

### COC(=O)c1cc(C(N)=O)no1, C6H6N2O4

18
C6H6N2O4
C -2.0731 -1.9208 -2.8624
O -1.1650 -1.0599 -2.1594
C -1.2349 -1.1623 -0.8348
O -1.9780 -1.8884 -0.2271
C -0.2770 -0.2663 -0.1549
C -0.0518 -0.0757 1.1678
C 0.9738 0.8992 1.1759
C 1.6255 1.5061 2.3734
N 2.5864 2.4106 2.0909
O 1.2860 1.1781 3.4927
N 1.3228 1.2519 -0.0389
O 0.5348 0.5179 -0.8943
H -3.0982 -1.6822 -2.5934
H -1.8682 -2.9588 -2.6161
H -1.8941 -1.7296 -3.9132
H -0.5326 -0.5455 2.0045
H 2.7950 2.6509 1.1393
H 3.0486 2.8749 2.8499

Rotational constants (GHz): 3.168, 0.444, 0.390

### COC(=O)c1cc(CC(C)=O)no1, C8H9NO4

22
C8H9NO4
C 0.4962 -0.1991 4.6518
O 0.7755 0.0702 3.2704
C -0.3083 0.1557 2.5030
O -1.4442 0.0317 2.8830
C 0.0288 0.4227 1.0897
C -0.7859 0.5552 0.0150
C 0.1194 0.8019 -1.0513
C -0.1859 0.9931 -2.5002
C -0.7204 -0.3122 -3.0791
C 0.3053 -1.3561 -3.4223
O -1.9087 -0.4826 -3.2244
N 1.3635 0.8058 -0.6329
O 1.3157 0.5673 0.7314
H 1.4646 -0.2786 5.1299
H -0.0614 -1.1266 4.7461
H -0.0829 0.6137 5.0808
H -1.8576 0.4840 -0.0113
H -0.9494 1.7570 -2.6281
H 0.7300 1.2908 -3.0090
H 1.0215 -1.4657 -2.6080
H 0.8652 -1.0260 -4.2985
H -0.1808 -2.3022 -3.6362

Rotational constants (GHz): 2.045, 0.364, 0.338

### COC(=O)c1cc(CO)no1, C6H7NO4

18
C6H7NO4
C 0.2515 -2.8158 2.7386
O -0.2266 -1.6850 1.9964
C 0.4513 -1.4418 0.8778
O 1.3869 -2.0848 0.4758
C -0.0715 -0.2668 0.1520
C 0.3475 0.2889 -1.0100
C -0.5444 1.3792 -1.1895
C -0.5775 2.3905 -2.2888
O 0.6440 3.1011 -2.3882
N -1.4095 1.4576 -0.2066
O -1.1205 0.4103 0.6523
H 0.1938 -3.7144 2.1308
H 1.2816 -2.6534 3.0431
H -0.3998 -2.8882 3.6005
H 1.1646 -0.0273 -1.6307
H -1.4273 3.0550 -2.1275
H -0.7076 1.8920 -3.2468
H 0.7633 3.6030 -1.5792

Rotational constants (GHz): 3.448, 0.532, 0.476